## Heats of reaction (calculated, gas phase, 298.15 K, machine-learned potential, ±3 kJ/mol)

reaction	heat of reaction (kJ/mol)
O=COc1ccon1 + water, O ⇌ formic acid, O=CO + Oc1ccon1	-25.5
O=COc1ccon1 + chlorine, ClCl ⇌ O=COc1cc(Cl)on1 + hydrogen chloride, Cl	-108.2
O=COc1ccon1 + nitric acid, O[N+](=O)[O-] ⇌ O=COc1nocc1[N+](=O)[O-] + water, O	-90.1
O=COc1ccon1 + hydrogen peroxide, OO ⇌ O=C(O)Oc1ccon1 + water, O	-338.0
O=COc1ccon1 + nitric acid, O[N+](=O)[O-] ⇌ O=COc1cc([N+](=O)[O-])on1 + water, O	-83.1
O=COc1ccon1 + chlorine, ClCl ⇌ O=COc1nocc1Cl + hydrogen chloride, Cl	-96.4
O=CSc1ccn[nH]1 + chlorine, ClCl ⇌ O=CSc1[nH]ncc1Cl + hydrogen chloride, Cl	-107.5
O=CSc1ccn[nH]1 + nitric acid, O[N+](=O)[O-] ⇌ O=CSc1cc([N+](=O)[O-])n[nH]1 + water, O	-106.8
O=CSc1ccn[nH]1 + hydrogen peroxide, OO ⇌ O=CS(=O)c1ccn[nH]1 + water, O	-153.8
O=CSc1ccn[nH]1 + chlorine, ClCl ⇌ O=CSc1cc(Cl)n[nH]1 + hydrogen chloride, Cl	-113.5
O=CSc1ccn[nH]1 + nitric acid, O[N+](=O)[O-] ⇌ O=CSc1[nH]ncc1[N+](=O)[O-] + water, O	-116.8
O=CSc1ccn[nH]1 + hydrogen peroxide, OO ⇌ O=C(O)Sc1ccn[nH]1 + water, O	-345.5
O=Cc1c[nH]nn1 + hydroxylamine, NO ⇌ ON=Cc1c[nH]nn1 + water, O	-60.9
O=Cc1c[nH]nn1 + hydrogen cyanide, C#N ⇌ N#CC(O)c1c[nH]nn1	-38.1
O=Cc1c[nH]nn1 + hydrogen, [H][H] ⇌ OCc1c[nH]nn1	-65.4
O=Cc1c[nH]nn1 + methane, C ⇌ formaldehyde, C=O + Cc1c[nH]nn1	43.5
O=Cc1c[nH]nn1 + chlorine, ClCl ⇌ O=Cc1nn[nH]c1Cl + hydrogen chloride, Cl	-96.8
O=Cc1c[nH]nn1 + hydrogen peroxide, OO ⇌ O=C(O)c1c[nH]nn1 + water, O	-361.6
O=Cc1c[nH]nn1 + water, O ⇌ OC(O)c1c[nH]nn1	-17.1